Heart of single atoms of N, N20, computed:

Start (Å):
N (0.01, 1.35, 0.12); N (0.57, 2.50, -0.00); N (1.75, 3.17, -0.01); N (3.10, 3.12, -0.03); N (3.87, 2.31, -0.00); N (4.22, 0.98, 0.02); N (3.94, -0.31, 0.02); N (2.95, -1.30, 0.00); N (2.17, -2.12, -0.04); N (1.13, -3.09, -0.08); N (0.31, -3.97, 0.07); N (-1.20, -3.09, -0.04); N (-2.09, -2.12, -0.04); N (-2.95, -1.26, -0.05); N (-3.81, -0.22, 0.02); N (-4.22, 0.99, -0.03); N (-4.00, 2.39, -0.01); N (-2.94, 3.03, -0.08); N (-1.70, 3.22, -0.08); N (-0.58, 2.64, 0.02)

Relaxed: N8, N6 and 3 N2
Energy released: 830 kcal/mol, ±2%

Heated to 2200 K, 1.5 ps at each temperature: 10 N2 (nitrogen)